**Computed conformers (gas phase, atoms numbered as in the SMILES, hydrogens last, from a machine-learned potential, ±0.1 kcal/mol)**

Oc1cccc(/C=C\Br)c1

| conformer | shape | relative energy (kcal/mol) |
| --- | --- | --- |
| 1 | H11-O1-C2-C3 -179°; C5-C6-C7-C8 156° | 0.00 |
| 2 | H11-O1-C2-C3 -1°; C5-C6-C7-C8 31° | 0.43 |
| 3 | H11-O1-C2-C3 0°; C5-C6-C7-C8 152° | 0.45 |

CC(=O)C[Si](C)(C)[C@@H]1CCC[C@@H]2CC[C@@H](NO)[C@@]21CN

| conformer | shape | relative energy (kcal/mol) |
| --- | --- | --- |
| 1 | C1-C2-C4-Si5 -85°; C2-C4-Si5-C6 -162°; C4-Si5-C8-C9 54°; C14-C15-N16-O17 -67°; C15-N16-O17-H46 -83°; Si5 on C8 equatorial; C13 on C12 equatorial; C15 on C18 axial; C19 on C18 equatorial; hydrogen bond N16-H···N20 2.24 Å; hydrogen bond O17-H···O3 1.90 Å | 0.00 |
| 2 | C1-C2-C4-Si5 102°; C2-C4-Si5-C6 77°; C4-Si5-C8-C9 -61°; C14-C15-N16-O17 -61°; C15-N16-O17-H46 -129°; Si5 on C8 equatorial; C13 on C12 equatorial; C15 on C18 axial; C19 on C18 equatorial; hydrogen bond N16-H···N20 2.25 Å | 0.86 |
| 3 | C1-C2-C4-Si5 -90°; C2-C4-Si5-C6 115°; C4-Si5-C8-C9 54°; C14-C15-N16-O17 -65°; C15-N16-O17-H46 -119°; Si5 on C8 equatorial; C13 on C12 equatorial; C15 on C18 axial; C19 on C18 equatorial | 0.90 |
| 4 | C1-C2-C4-Si5 107°; C2-C4-Si5-C6 -51°; C4-Si5-C8-C9 -168°; C14-C15-N16-O17 -179°; C15-N16-O17-H46 -71°; hydrogen bond O17-H···N20 1.75 Å; hydrogen bond N20-H···O3 1.95 Å | 1.86 |
| 5 | C1-C2-C4-Si5 101°; C2-C4-Si5-C6 68°; C4-Si5-C8-C9 49°; C14-C15-N16-O17 44°; C15-N16-O17-H46 127°; Si5 on C8 equatorial; C13 on C12 equatorial; C15 on C18 axial; C19 on C18 equatorial; hydrogen bond N20-H···O17 2.26 Å | 3.47 |